## Reaction energies, computed (isolated molecules, 298.15 K, ±0.6 kcal/mol)

reaction	type	ΔH (kcal/mol)	Gibbs energy of reaction (kcal/mol)
CC12CCSC1OC2N + ClCl -> CC12CCSC1(Cl)OC2N + Cl	chlorination of a saturated carbon	-31.5	-30.9
CC12CCSC1OC2N + ClCl -> CC12CCSC1OC2(N)Cl + Cl	chlorination of a saturated carbon	-32.8	-32.3
C=C(C)C1C=CCCC1 + Cl -> C=C(C)C1CCCC(Cl)C1	addition of hydrogen chloride to the C=C bond	-16.3	-5.4
C=C(C)C1C=CCCC1 + BrBr -> CC(Br)(CBr)C1C=CCCC1	addition of bromine to the C=C bond	-29.4	-17.4
CC(CCC=O)[N+](=O)[O-] + 3 [H][H] -> CC(N)CCC=O + 2 O	reduction of the nitro group with hydrogen	-101.4	-97.9
CC(CCC=O)[N+](=O)[O-] + NO -> CC(CCC=NO)[N+](=O)[O-] + O	oxime formation	-11.9	-10.4
C=C(C)c1ccon1 + O[N+](=O)[O-] -> C=C(C)c1nocc1[N+](=O)[O-] + O	nitration of the aromatic ring with nitric acid	-20.6	-19.2
CSc1cc(F)n[nH]1 + OO -> CS(=O)c1cc(F)n[nH]1 + O	oxidation of the sulfur atom with hydrogen peroxide	-49.7	-48.1
CSc1cc(F)n[nH]1 + ClCl -> Fc1cc(SCCl)[nH]n1 + Cl	chlorination of a saturated carbon	-27.8	-27.1
NC1=NNCC1 + ClCl -> NC1=NNCC1Cl + Cl	chlorination of a saturated carbon	-29.1	-28.7
NC1=NNCC1 + [H][H] -> NC1CCNN1	hydrogenation of the C=N bond	-7.4	0.7
CC(O)C(O)N(C)C -> CC(O)=CN(C)C + O	loss of water	7.0	-4.6
CC(O)C(O)N(C)C + C -> CC(C)O + CN(C)CO	exchange of groups with methane	7.7	5.1
OCCN1CCN=N1 -> C=CN1CCN=N1 + O	loss of water	5.7	-5.8
OCCN1CCN=N1 + C -> CCO + CN1CCN=N1	exchange of groups with methane	5.5	2.9
OCCB(O)O + C -> CB(O)O + CCO	exchange of groups with methane	4.0	0.8
OCCB(O)O + ClCl -> OB(O)CC(O)Cl + Cl	chlorination of a saturated carbon	-34.4	-33.8
CN(C)CC=CO + C -> C=CO + CCN(C)C	exchange of groups with methane	9.5	6.9
CN(C)CC=CO + O -> CN(C)CC(O)CO	addition of water to the C=C bond	-5.7	5.2
CCC1CCCC1CC + ClCl -> CCC1CCCC1CCCl + Cl	chlorination of a saturated carbon	-29.1	-28.0
CCC1CCCC1CC + ClCl -> CCC1CC(Cl)CC1CC + Cl	chlorination of a saturated carbon	-32.2	-31.3
CC#Cn1cccc1 + ClCl -> ClCC#Cn1cccc1 + Cl	chlorination of a saturated carbon	-23.4	-22.7
CC#Cn1cccc1 + O[N+](=O)[O-] -> CC#Cn1cccc1[N+](=O)[O-] + O	nitration of the aromatic ring with nitric acid	-25.4	-24.0